**Conformers of CC#CC/C(O)=C\NC(C)=O (computed, gas phase, atoms numbered as in the SMILES, hydrogens last, machine-learned potential, ±0.1 kcal/mol)**

{"conformer": "1", "shape": "C3-C4-C5-O6 178°; C4-C5-O6-H17 179°; C5-C7-N8-C9 -180°; C7-N8-C9-C10 180°", "delta_e_kcal_per_mol": 0.00}
{"conformer": "2", "shape": "C3-C4-C5-O6 162°; C4-C5-O6-H17 175°; C5-C7-N8-C9 -177°; C7-N8-C9-C10 180°", "delta_e_kcal_per_mol": 0.05}
{"conformer": "3", "shape": "C3-C4-C5-O6 -40°; C4-C5-O6-H17 31°; C5-C7-N8-C9 -172°; C7-N8-C9-C10 -175°", "delta_e_kcal_per_mol": 1.67}
{"conformer": "4", "shape": "C3-C4-C5-O6 -37°; C4-C5-O6-H17 28°; C5-C7-N8-C9 -172°; C7-N8-C9-C10 -176°", "delta_e_kcal_per_mol": 1.71}